Relaxed molecules: calculated positions (Å); atoms in the order of the SMILES, hydrogens last

C1: at (1.803, 0.981, -1.897)
S2: at (1.367, -0.380, -0.822)
C3: at (0.200, 0.324, 0.228)
S4: at (-0.331, 1.865, 0.172)
C5: at (-0.304, -0.671, 1.252)
C6: at (-1.806, -0.865, 1.180)
Cl7: at (-2.279, -1.639, -0.358)
H8: at (2.210, 1.802, -1.311)
H9: at (2.550, 0.597, -2.587)
H10: at (0.924, 1.323, -2.436)
H11: at (-0.064, -0.277, 2.241)
H12: at (0.198, -1.633, 1.135)
H13: at (-2.321, 0.089, 1.228)
H14: at (-2.148, -1.518, 1.978)

SMILES: CSC(=S)CCCl

---

C1: at (3.163, -1.935, -1.848)
C2: at (2.502, -0.768, -1.158)
O3: at (2.595, -0.595, 0.047)
N4: at (1.794, 0.072, -1.955)
C5: at (1.168, 1.258, -1.424)
C6: at (-0.103, 1.745, -2.028)
C7: at (-0.208, 1.183, -0.856)
C8: at (-0.973, 0.741, 0.285)
C9: at (-2.354, 0.963, 0.341)
C10: at (-3.083, 0.538, 1.437)
C11: at (-2.431, -0.115, 2.488)
C12: at (-3.188, -0.558, 3.623)
N13: at (-3.802, -0.913, 4.538)
C14: at (-1.055, -0.341, 2.436)
C15: at (-0.326, 0.086, 1.336)
H16: at (2.791, -2.855, -1.402)
H17: at (2.984, -1.958, -2.921)
H18: at (4.234, -1.885, -1.662)
H19: at (1.775, -0.090, -2.945)
H20: at (1.885, 1.953, -1.002)
H21: at (-0.548, 2.243, -2.869)
H22: at (-2.846, 1.469, -0.477)
H23: at (-4.149, 0.705, 1.490)
H24: at (-0.566, -0.849, 3.255)
H25: at (0.740, -0.088, 1.267)

SMILES: CC(=O)N[C@H]1C=C1c1ccc(C#N)cc1

---

C1: at (-0.944, 1.788, 3.188)
S2: at (-0.053, 1.782, 1.666)
O3: at (0.251, 3.131, 1.291)
O4: at (0.991, 0.798, 1.769)
C5: at (-1.241, 1.150, 0.482)
O6: at (-1.627, -0.149, 0.787)
Si7: at (-0.733, -1.519, 0.497)
C8: at (0.327, -1.288, -1.015)
C9: at (-0.190, -1.549, -2.288)
C10: at (0.610, -1.348, -3.407)
N11: at (1.871, -0.914, -3.345)
C12: at (2.368, -0.670, -2.129)
C13: at (1.647, -0.836, -0.951)
H14: at (-1.746, 2.518, 3.126)
H15: at (-1.324, 0.787, 3.373)
H16: at (-0.226, 2.074, 3.952)
H17: at (-2.107, 1.810, 0.498)
H18: at (-0.727, 1.242, -0.480)
H19: at (0.079, -1.880, 1.667)
H20: at (-1.748, -2.552, 0.233)
H21: at (-1.202, -1.912, -2.416)
H22: at (0.224, -1.546, -4.399)
H23: at (3.391, -0.319, -2.097)
H24: at (2.107, -0.601, -0.002)

SMILES: CS(=O)(=O)CO[SiH2]c1ccncc1